## Calculated bond strengths (gas phase, 298.15 K, from a machine-learned potential, ±1.9 kJ/mol)

### CC1CCC(C=O)C1

bond	radicals formed	bond dissociation enthalpy (kJ/mol)
C-C	methyl radical ([CH3]) + O=CC1C[CH]CC1	363.7
C-C	CC1C[CH]CC1 + formyl radical ([CH]=O)	337.3
C-H	[CH2]C1CCC(C=O)C1 + hydrogen atom ([H])	424.2
C-H	C[C]1CCC(C=O)C1 + hydrogen atom ([H])	397.4
C-H	CC1[CH]CC(C=O)C1 + hydrogen atom ([H])	406.5
C-H	CC1C[CH]C(C=O)C1 + hydrogen atom ([H])	406.6
C-H	CC1CC[C](C=O)C1 + hydrogen atom ([H])	357.7
C-H	CC1CCC([C]=O)C1 + hydrogen atom ([H])	373.3
C-H	CC1[CH]C(C=O)CC1 + hydrogen atom ([H])	404.5

### CC1CCC(Cc2ccccc2)C1

bond	radicals formed	bond dissociation enthalpy (kJ/mol)
C-C	methyl radical ([CH3]) + [CH]1CCC(Cc2ccccc2)C1	360.6
C-C	CC1C[CH]CC1 + benzyl radical ([CH2]c1ccccc1)	311.0
C-C	[CH2]C1CCC(C)C1 + phenyl radical ([c]1ccccc1)	431.4
C-H	[CH2]C1CCC(Cc2ccccc2)C1 + hydrogen atom ([H])	424.0
C-H	C[C]1CCC(Cc2ccccc2)C1 + hydrogen atom ([H])	396.1
C-H	CC1[CH]CC(Cc2ccccc2)C1 + hydrogen atom ([H])	403.7
C-H	CC1C[CH]C(Cc2ccccc2)C1 + hydrogen atom ([H])	403.3
C-H	CC1CC[C](Cc2ccccc2)C1 + hydrogen atom ([H])	396.5
C-H	CC1CCC([CH]c2ccccc2)C1 + hydrogen atom ([H])	368.8
C-H	CC1CCC(Cc2[c]cccc2)C1 + hydrogen atom ([H])	470.8
C-H	CC1CCC(Cc2c[c]ccc2)C1 + hydrogen atom ([H])	470.3
C-H	CC1CCC(Cc2cc[c]cc2)C1 + hydrogen atom ([H])	472.1
C-H	CC1[CH]C(Cc2ccccc2)CC1 + hydrogen atom ([H])	405.1

### CC1CCC(N)C1

bond	radicals formed	bond dissociation enthalpy (kJ/mol)
C-C	methyl radical ([CH3]) + NC1C[CH]CC1	360.6
C-N	CC1C[CH]CC1 + amino radical ([NH2])	348.5
C-H	[CH2]C1CCC(N)C1 + hydrogen atom ([H])	423.3
C-H	C[C]1CCC(N)C1 + hydrogen atom ([H])	396.6
C-H	CC1[CH]CC(N)C1 + hydrogen atom ([H])	404.4
C-H	CC1C[CH]C(N)C1 + hydrogen atom ([H])	405.1
C-H	CC1CC[C](N)C1 + hydrogen atom ([H])	375.9
N-H	CC1CCC([NH])C1 + hydrogen atom ([H])	419.1
C-H	CC1[CH]C(N)CC1 + hydrogen atom ([H])	406.8